Conformers of N#C[C@@](N)(COc1ccccc1)c1ccco1, calculated (isolated molecules, atoms numbered as in the SMILES, hydrogens last, ±0.1 kcal/mol)

conformer	shape	ΔE (kcal/mol)
1	C2-C3-N4-H18 175°; C2-C3-C5-O6 -178°; C3-C5-O6-C7 -180°; C5-O6-C7-C8 0°; C2-C3-C13-C14 120°	0.00
2	C2-C3-N4-H18 174°; C2-C3-C5-O6 -176°; C3-C5-O6-C7 -179°; C5-O6-C7-C8 -1°; C2-C3-C13-C14 -118°	0.01
3	C2-C3-N4-H18 -169°; C2-C3-C5-O6 -65°; C3-C5-O6-C7 -178°; C5-O6-C7-C8 1°; C2-C3-C13-C14 -4°	0.03
4	C2-C3-N4-H18 168°; C2-C3-C5-O6 -176°; C3-C5-O6-C7 180°; C5-O6-C7-C8 0°; C2-C3-C13-C14 105°	0.08
5	C2-C3-N4-H18 -52°; C2-C3-C5-O6 -65°; C3-C5-O6-C7 131°; C5-O6-C7-C8 134°; C2-C3-C13-C14 137°	0.19